Computed bonds broken and formed (gas phase, 298.15 K, bond dissociation enthalpies in kcal/mol, ±0.4 kcal/mol)

C#CC=[N+](C)[O-] + [H][H] -> C#C + C=[N+](C)[O-]; broken C-C in C#CC=[N+](C)[O-] 141.3, H-H in [H][H] 104.1; formed C-H in C#C 133.2, C-H in C=[N+](C)[O-] 114.4; ΔH 245.4 - 247.6 = -2.2 kcal/mol